**Proton affinities (computed, isolated molecules, 298.15 K, machine-learned potential, ±0.5 kcal/mol)**

ClN1CCOC(C2CC2)C1

ion formed	atom	proton affinity (kcal/mol)
Cl[NH+]1CCOC(C2CC2)C1	N	212.5
ClN1CC[OH+]C(C2CC2)C1	O	196.5

C=CCCCC(Cl)CN

ion formed	atom	proton affinity (kcal/mol)
C=CCCCC(Cl)C[NH3+]	N	219.6